# Conformers, computed (isolated molecules, atoms numbered as in the SMILES, hydrogens last, machine-learned potential, ±0.1 kcal/mol)

## C1CC[C@@H]2N[C@@H]3NCNC[C@H]3[C@H]2C1

conformer	shape	energy above the lowest (kcal/mol)
1	N5 on C4 equatorial; C11 on C12 equatorial; N5 on C6 equatorial; C12 on C11 equatorial	0.00
2	N5 on C4 equatorial; C11 on C12 equatorial; N5 on C6 equatorial; C12 on C11 equatorial	2.51
3	N5 on C4 equatorial; C11 on C12 equatorial; N5 on C6 equatorial; C12 on C11 equatorial	3.49
4	N5 on C4 equatorial; C11 on C12 equatorial; N5 on C6 equatorial; C12 on C11 equatorial	4.37

## C1CC[C@@H]2N[C@@H]3OC[C@H]3[C@@H]2C1

conformer	shape	energy above the lowest (kcal/mol)
1	N5 on C4 equatorial; C9 on C10 axial	0.00
2	differs in other angles	1.10
3	differs in other angles	2.74